# Tautomeric equilibria, computed (isolated molecules, 298.15 K, from a machine-learned potential, ±1.7 kJ/mol)

tautomer A: tautomer B, ΔH (A to B) (kJ/mol), ΔG (A to B) (kJ/mol)
CSC(O)=C=[N+]([O-])O: CSC(=O)C[N+](=O)[O-], -221.8, -227.1
CSC(=O)C=[N+]([O-])O: CSC(=O)C[N+](=O)[O-], -16.2, -21.6
CSC(O)=C[N+](=O)[O-]: CSC(=O)C[N+](=O)[O-], -25.2, -30.4
C=CC(OCC=CSC)OC(=C)O: C=CC(OCC=CSC)OC(C)=O, -119.7, -120.2
CCC(S)=C(O)NCBr: CCC(S)C(=O)NCBr, -81.8, -81.9
CCC(=S)C(O)NCBr: CCC(S)C(=O)NCBr, -106.0, -106.4
CC=C(S)C(O)NCBr: CCC(S)C(=O)NCBr, -89.1, -90.3
CCC(S)C(O)=NCBr: CCC(S)C(=O)NCBr, -58.6, -60.0